## Computed tautomers (gas phase, 298.15 K, from a machine-learned potential, ±0.5 kcal/mol)

| tautomer A | tautomer B | ΔH (A to B) (kcal/mol) | ΔG (A to B) (kcal/mol) | B at equilibrium (%) |
| --- | --- | --- | --- | --- |
| C#CCNC(O)=CC(=O)OC | C#CCNC(=O)CC(=O)OC | -8.2 | -9.3 | >99 |
| C#CCN=C(O)CC(=O)OC | C#CCNC(=O)CC(=O)OC | -13.3 | -13.9 | >99 |
| C#CCNC(=O)C=C(O)OC | C#CCNC(=O)CC(=O)OC | -10.4 | -10.9 | >99 |
| C#CCN=C(O)C=C(O)OC | C#CCNC(=O)CC(=O)OC | -25.1 | -26.8 | >99 |
| CCCOC(O)=NCC(=O)OC | CCCOC(=O)NCC(=O)OC | -18.5 | -18.7 | >99 |
| CCCOC(O)=NC=C(O)OC | CCCOC(=O)NCC(=O)OC | -39.3 | -39.6 | >99 |
| CCCOC(=O)NC=C(O)OC | CCCOC(=O)NCC(=O)OC | -22.6 | -22.6 | >99 |
| C=CC(OC(=O)CSC)C(=N)O | C=CC(OC(=O)CSC)C(N)=O | -15.5 | -15.3 | >99 |
| C=CC(OC(=O)CSC)=C(N)O | C=CC(OC(=O)CSC)C(N)=O | -21.3 | -21.0 | >99 |
| C=CC(OC(O)=CSC)=C(N)O | C=CC(OC(=O)CSC)C(N)=O | -40.0 | -40.0 | >99 |
| C=CC(OC(O)=CSC)C(=N)O | C=CC(OC(=O)CSC)C(N)=O | -34.6 | -34.7 | >99 |
| OCC1CCC(=C(O)O)C1 | O=C(O)C1CCC(CO)C1 | -24.3 | -23.2 | >99 |
| OC=C(O)CC(O)F | O=C(CO)CC(O)F | -8.4 | -8.4 | >99 |
| O=CC(O)CC(O)F | O=C(CO)CC(O)F | -2.7 | -3.0 | >99 |
| OCC(O)=CC(O)F | O=C(CO)CC(O)F | -12.5 | -12.1 | >99 |
| CP(C)CC(F)=CO | CP(C)CC(F)C=O | -6.0 | -6.7 | >99 |